Calculated bond strengths of FC(F)(F)c1ccc(COC(=S)CS)cc1 (isolated molecules, 298.15 K, machine-learned potential, ±0.6 kcal/mol)

bond	radicals formed	bond dissociation enthalpy (kcal/mol)
C-O	[CH2]c1ccc(C(F)(F)F)cc1 + [O]C(=S)CS	52.8
C-S	[CH2]C(=S)OCc1ccc(C(F)(F)F)cc1 + [SH] (sulfanyl radical)	63.7
C-H	FC(F)(F)c1ccc(COC(=S)[CH]S)cc1 + [H] (hydrogen atom)	80.7
C-C	FC(F)(F)c1ccc(CO[C]=S)cc1 + [CH2]S	83.1
C-H	FC(F)(F)c1ccc([CH]OC(=S)CS)cc1 + [H] (hydrogen atom)	86.7
S-H	FC(F)(F)c1ccc(COC(=S)C[S])cc1 + [H] (hydrogen atom)	88.0
C-O	[O]Cc1ccc(C(F)(F)F)cc1 + S=[C]CS	96.5
C-C	FC(F)(F)c1cc[c]cc1 + [CH2]OC(=S)CS	102.4
C-C	F[C](F)F + S=C(CS)OCc1cc[c]cc1	110.6
C-H	FC(F)(F)c1c[c]c(COC(=S)CS)cc1 + [H] (hydrogen atom)	113.5
C-H	FC(F)(F)c1[c]cc(COC(=S)CS)cc1 + [H] (hydrogen atom)	114.2
C-F	[F] (fluorine atom) + F[C](F)c1ccc(COC(=S)CS)cc1	119.0